Conformers, computed (gas phase, atoms numbered as in the SMILES, hydrogens last, machine-learned potential, ±0.1 kcal/mol):

O=S(=O)([C@@H]1CCOC1)[C@H]1CC[C@@H](C#Cc2ncno2)CS1:

conformer: shape | energy above the lowest (kcal/mol)
- 1: O1-S2-C4-C5 42°; O1-S2-C9-C10 55°; S2 on C9 axial; C13 on C12 equatorial | 0.00
- 2: O1-S2-C4-C5 -54°; O1-S2-C9-C10 57°; S2 on C9 axial; C13 on C12 equatorial | 0.78
- 3: O1-S2-C4-C5 89°; O1-S2-C9-C10 58°; S2 on C9 equatorial; C13 on C12 axial | 3.54
- 4: O1-S2-C4-C5 33°; O1-S2-C9-C10 155°; S2 on C9 axial; C13 on C12 equatorial | 4.94

CN(C)c1nc2ccc(O)cc2[nH]1:

- 1: C1-N2-C4-N5 -10°; C8-C9-O10-H22 0° | 0.00
- 2: C1-N2-C4-N5 -145°; C8-C9-O10-H22 180° | 0.63